Computed conformers of CO/C=C/C=C\c1ccco1 (isolated molecules, atoms numbered as in the SMILES, hydrogens last, ±0.1 kcal/mol):

conformer	shape	relative energy (kcal/mol)
1	C1-O2-C3-C4 0°; C3-C4-C5-C6 -180°; C5-C6-C7-C8 180°	0.00
2	C1-O2-C3-C4 0°; C3-C4-C5-C6 176°; C5-C6-C7-C8 -23°	1.17
3	C1-O2-C3-C4 -170°; C3-C4-C5-C6 -179°; C5-C6-C7-C8 179°	2.41
4	C1-O2-C3-C4 -173°; C3-C4-C5-C6 175°; C5-C6-C7-C8 -21°	3.29
5	C1-O2-C3-C4 1°; C3-C4-C5-C6 41°; C5-C6-C7-C8 -178°	5.63